Calculated electron affinities of radicals (isolated molecules, 298.15 K, from a machine-learned potential, ±3 kJ/mol)

| radical | anion | electron affinity (kJ/mol) |
| --- | --- | --- |
| COc1cc(C[N]c2nnc[nH]2)cc(N)c1C(C)C | COc1cc(C[N-]c2nnc[nH]2)cc(N)c1C(C)C | 207.0 |
| COc1cc(CNC2=NN=C[N]2)cc(N)c1C(C)C | COc1cc(CNc2nnc[n-]2)cc(N)c1C(C)C | 255.7 |
| COc1cc(CNc2nnc[nH]2)cc([NH])c1C(C)C | COc1cc(CNc2nnc[nH]2)cc([NH-])c1C(C)C | 220.0 |
| COc1cc(Cl)c(Cc2ccc3nnn(CC[O])c3c2)c(NN)n1 | COc1cc(Cl)c(Cc2ccc3nnn(CC[O-])c3c2)c(NN)n1 | 317.3 |
| COc1cc(Cl)c(Cc2ccc3nnn(CCO)c3c2)c([N]N)n1 | COc1cc(Cl)c(Cc2ccc3nnn(CCO)c3c2)c([N-]N)n1 | 207.8 |
| COc1cc(Cl)c(Cc2ccc3nnn(CCO)c3c2)c(N[NH])n1 | COc1cc(Cl)c(Cc2ccc3nnn(CCO)c3c2)c(N[NH-])n1 | 175.7 |
| COC1=CC(F)=C[N]1 | COc1cc(F)c[n-]1 | 185.0 |
| COc1cc(F)ncc1S(=O)(=O)[N]CCC(C)(C)C | COc1cc(F)ncc1S(=O)(=O)[N-]CCC(C)(C)C | 324.0 |
| COc1cc(N(C)C)c2c(n1)C([N]O)(S(N)(=O)=O)C2 | COc1cc(N(C)C)c2c(n1)C([N-]O)(S(N)(=O)=O)C2 | 158.9 |
| COc1cc(N(C)C)c2c(n1)C(NO)(S([NH])(=O)=O)C2 | COc1cc(N(C)C)c2c(n1)C(NO)(S([NH-])(=O)=O)C2 | 358.8 |